## Computed vibrations (gas phase, harmonic)

### C#C[C@@H]1CCN[C@@H]([C@@H](C)c2cc(N)ccn2)C1, C14H19N3

Frequencies (harmonic, cm-1): 19, 34, 59, 85, 116, 163, 186, 199, 217, 225, 247, 273, 293, 321, 351, 372, 392, 399, 466, 482, 492, 518, 528, 543, 570, 641, 645, 648, 663, 688, 770, 780, 794, 819, 834, 858, 872, 898, 928, 941, 961, 976, 984, 1005, 1037, 1060, 1076, 1096, 1113, 1123, 1125, 1136, 1155, 1164, 1194, 1207, 1240, 1255, 1286, 1296, 1320, 1321, 1341, 1349, 1361, 1368, 1374, 1383, 1396, 1407, 1428, 1473, 1476, 1486, 1501, 1506, 1510, 1511, 1522, 1623, 1647, 1671, 2166, 2967, 2971, 3034, 3040, 3042, 3044, 3053, 3083, 3101, 3108, 3119, 3132, 3166, 3178, 3192, 3463, 3513, 3584, 3693
Zero-point energy: 8.458 eV
Entropy at 298.15 K (vibrations below 60 cm^-1 counted as 60): 527.7 J/(mol K)
Rotational constants (GHz): 0.965, 0.250, 0.242

### C#C[C@@H]1CCN[C@@H]([C@H](C)c2cc(N)ccn2)C1, C14H19N3

Frequencies (harmonic, cm-1): 24, 28, 72, 98, 121, 139, 181, 206, 220, 226, 242, 287, 309, 347, 353, 368, 403, 424, 467, 480, 499, 509, 523, 541, 542, 612, 642, 644, 660, 681, 765, 782, 789, 824, 832, 835, 868, 904, 908, 940, 966, 984, 989, 1004, 1030, 1054, 1075, 1091, 1098, 1109, 1129, 1136, 1145, 1174, 1195, 1206, 1244, 1277, 1287, 1298, 1312, 1323, 1324, 1340, 1351, 1368, 1375, 1386, 1403, 1403, 1417, 1476, 1478, 1493, 1494, 1505, 1510, 1516, 1523, 1623, 1648, 1671, 2168, 2941, 3017, 3035, 3047, 3049, 3055, 3069, 3082, 3100, 3106, 3108, 3122, 3166, 3170, 3192, 3464, 3554, 3582, 3691
Zero-point energy: 8.459 eV
Entropy at 298.15 K (vibrations below 60 cm^-1 counted as 60): 525.0 J/(mol K)
Rotational constants (GHz): 0.664, 0.332, 0.254

### C#C[C@@H]1CCN[C@H]([C@@H](C)c2cc(N)ccn2)C1, C14H19N3

Frequencies (harmonic, cm-1): 21, 41, 67, 108, 126, 144, 167, 213, 220, 232, 244, 260, 279, 310, 354, 361, 385, 405, 459, 471, 504, 505, 525, 538, 573, 630, 641, 642, 661, 683, 768, 782, 815, 833, 854, 870, 875, 910, 935, 968, 974, 983, 991, 1008, 1028, 1051, 1078, 1094, 1116, 1132, 1138, 1142, 1155, 1171, 1188, 1204, 1255, 1273, 1289, 1300, 1317, 1323, 1335, 1340, 1352, 1367, 1372, 1385, 1398, 1414, 1430, 1476, 1477, 1490, 1498, 1506, 1507, 1517, 1525, 1622, 1649, 1672, 2168, 2880, 2919, 3011, 3031, 3041, 3046, 3048, 3083, 3094, 3101, 3118, 3146, 3168, 3174, 3192, 3464, 3497, 3587, 3697
Zero-point energy: 8.455 eV
Entropy at 298.15 K (vibrations below 60 cm^-1 counted as 60): 527.2 J/(mol K)
Rotational constants (GHz): 1.114, 0.216, 0.202